Relaxed molecules: computed positions (Å); atoms in the order of the SMILES, hydrogens last

**C=C(C)/N=C\C=C\C1CCC1**

Double bonds: C1=C2, N4=C5, C6=C7

26
C=C(C)/N=C\C=C\C1CCC1
C 1.504 -3.278 0.380
C 2.374 -2.376 -0.086
C 3.133 -2.533 -1.366
N 2.748 -1.234 0.649
C 1.926 -0.269 0.818
C 0.578 -0.133 0.278
C -0.166 0.952 0.538
C -1.529 1.196 0.013
C -1.820 2.543 -0.699
C -3.217 2.541 -0.044
C -2.658 1.565 1.013
H 1.003 -3.131 1.326
H 1.316 -4.191 -0.166
H 2.891 -1.718 -2.050
H 4.204 -2.484 -1.172
H 2.896 -3.478 -1.846
H 2.281 0.567 1.418
H 0.194 -0.927 -0.351
H 0.247 1.725 1.182
H -1.848 0.365 -0.617
H -1.193 3.334 -0.286
H -1.751 2.564 -1.784
H -3.620 3.489 0.301
H -3.950 2.052 -0.682
H -3.293 0.759 1.370
H -2.247 2.103 1.867

**C#CC(=O)/C(=C/C=C)CF**

Double bonds: C3=O4, C5=C6, C7=C8
Triple bond: C1#C2

17
C#CC(=O)/C(=C/C=C)CF
C 3.163 -0.893 0.999
C 2.001 -1.202 0.898
C 0.612 -1.633 0.797
O 0.289 -2.742 1.189
C -0.382 -0.709 0.217
C 0.010 0.512 -0.205
C -0.773 1.574 -0.805
C -0.192 2.729 -1.160
C -1.752 -1.317 0.187
F -2.702 -0.461 -0.339
H 4.189 -0.633 1.096
H 1.065 0.737 -0.083
H -1.829 1.425 -0.962
H -0.761 3.531 -1.607
H 0.867 2.892 -1.007
H -2.062 -1.587 1.196
H -1.745 -2.225 -0.415

**C#CC[C@@H]1CCC=C[C@@H]1S(C)(=O)=O**

Double bonds: C7=C8, S10=O12, S10=O13
Triple bond: C1#C2

27
C#CC[C@@H]1CCC=C[C@@H]1S(C)(=O)=O
C 0.693 2.305 2.691
C 0.235 1.250 2.328
C -0.339 -0.005 1.844
C -0.852 0.097 0.403
C -1.620 -1.159 0.000
C -2.358 -0.935 -1.313
C -1.507 -0.229 -2.322
C -0.354 0.379 -2.038
C 0.212 0.451 -0.646
S 1.723 -0.562 -0.644
C 2.806 0.186 0.539
O 2.345 -0.381 -1.924
O 1.416 -1.889 -0.184
H 1.091 3.228 3.031
H 0.384 -0.818 1.929
H -1.181 -0.271 2.484
H -1.549 0.940 0.375
H -0.921 -1.988 -0.099
H -2.329 -1.416 0.788
H -3.265 -0.345 -1.143
H -2.693 -1.888 -1.726
H -1.861 -0.206 -3.346
H 0.225 0.844 -2.821
H 0.590 1.460 -0.463
H 2.973 1.222 0.263
H 2.402 0.111 1.543
H 3.730 -0.382 0.450